Conformers, computed (gas phase, atoms numbered as in the SMILES, hydrogens last, ±0.1 kcal/mol):

N/C=N/C(=O)C[C@@H]1CO1

{"conformer": "1", "shape": "H10-N1-C2-N3 -179°; C2-N3-C4-O5 5°; N3-C4-C6-C7 178°; C4-C6-C7-C8 -97°", "delta_e_kcal_per_mol": 0.00}
{"conformer": "2", "shape": "H10-N1-C2-N3 176°; C2-N3-C4-O5 -18°; N3-C4-C6-C7 -168°; C4-C6-C7-C8 154°", "delta_e_kcal_per_mol": 0.25}
{"conformer": "3", "shape": "H10-N1-C2-N3 -175°; C2-N3-C4-O5 21°; N3-C4-C6-C7 48°; C4-C6-C7-C8 142°", "delta_e_kcal_per_mol": 0.46}
{"conformer": "4", "shape": "H10-N1-C2-N3 179°; C2-N3-C4-O5 -9°; N3-C4-C6-C7 -61°; C4-C6-C7-C8 -93°", "delta_e_kcal_per_mol": 0.52}

N/C=N\C(=O)C[C@@H]1CO1

{"conformer": "1", "shape": "H10-N1-C2-N3 0°; C2-N3-C4-O5 0°; N3-C4-C6-C7 177°; C4-C6-C7-C8 -95°; hydrogen bond N1-H···O5 1.88 Å", "delta_e_kcal_per_mol": 0.00}
{"conformer": "2", "shape": "H10-N1-C2-N3 -178°; C2-N3-C4-O5 -3°; N3-C4-C6-C7 -165°; C4-C6-C7-C8 152°; hydrogen bond N1-H···O5 1.88 Å", "delta_e_kcal_per_mol": 0.15}
{"conformer": "3", "shape": "H10-N1-C2-N3 -1°; C2-N3-C4-O5 1°; N3-C4-C6-C7 -63°; C4-C6-C7-C8 -91°; hydrogen bond N1-H···O5 1.87 Å", "delta_e_kcal_per_mol": 0.24}
{"conformer": "4", "shape": "H10-N1-C2-N3 0°; C2-N3-C4-O5 3°; N3-C4-C6-C7 53°; C4-C6-C7-C8 144°; hydrogen bond N1-H···O5 1.88 Å", "delta_e_kcal_per_mol": 0.25}

N/C=N/C(=O)CCF

{"conformer": "1", "shape": "H9-N1-C2-N3 -180°; C2-N3-C4-O5 4°; N3-C4-C6-C7 -179°; C4-C6-C7-F8 180°", "delta_e_kcal_per_mol": 0.00}
{"conformer": "2", "shape": "H9-N1-C2-N3 1°; C2-N3-C4-O5 -18°; N3-C4-C6-C7 -161°; C4-C6-C7-F8 72°", "delta_e_kcal_per_mol": 0.34}
{"conformer": "3", "shape": "H9-N1-C2-N3 -177°; C2-N3-C4-O5 21°; N3-C4-C6-C7 49°; C4-C6-C7-F8 61°", "delta_e_kcal_per_mol": 0.45}
{"conformer": "4", "shape": "H9-N1-C2-N3 0°; C2-N3-C4-O5 -9°; N3-C4-C6-C7 65°; C4-C6-C7-F8 -178°", "delta_e_kcal_per_mol": 1.05}
{"conformer": "5", "shape": "H9-N1-C2-N3 178°; C2-N3-C4-O5 -10°; N3-C4-C6-C7 58°; C4-C6-C7-F8 -180°", "delta_e_kcal_per_mol": 1.08}

N/C=N\C(=O)CCF

{"conformer": "1", "shape": "H9-N1-C2-N3 -180°; C2-N3-C4-O5 0°; N3-C4-C6-C7 -180°; C4-C6-C7-F8 -179°; hydrogen bond N1-H···O5 1.88 Å", "delta_e_kcal_per_mol": 0.00}
{"conformer": "2", "shape": "H9-N1-C2-N3 178°; C2-N3-C4-O5 4°; N3-C4-C6-C7 53°; C4-C6-C7-F8 62°; hydrogen bond N1-H···O5 1.88 Å", "delta_e_kcal_per_mol": 0.20}
{"conformer": "3", "shape": "H9-N1-C2-N3 -178°; C2-N3-C4-O5 -3°; N3-C4-C6-C7 -164°; C4-C6-C7-F8 72°; hydrogen bond N1-H···O5 1.88 Å", "delta_e_kcal_per_mol": 0.23}
{"conformer": "4", "shape": "H9-N1-C2-N3 -180°; C2-N3-C4-O5 -1°; N3-C4-C6-C7 58°; C4-C6-C7-F8 180°; hydrogen bond N1-H···O5 1.87 Å", "delta_e_kcal_per_mol": 0.76}
{"conformer": "5", "shape": "H9-N1-C2-N3 172°; C2-N3-C4-O5 85°; N3-C4-C6-C7 135°; C4-C6-C7-F8 -63°", "delta_e_kcal_per_mol": 4.38}

N/C=N/C(=O)CN

{"conformer": "1", "shape": "H8-N1-C2-N3 -179°; C2-N3-C4-O5 4°; N3-C4-C6-N7 -179°; C4-C6-N7-H13 57°", "delta_e_kcal_per_mol": 0.00}
{"conformer": "2", "shape": "H8-N1-C2-N3 -1°; C2-N3-C4-O5 11°; N3-C4-C6-N7 169°; C4-C6-N7-H13 26°", "delta_e_kcal_per_mol": 0.85}
{"conformer": "3", "shape": "H8-N1-C2-N3 -178°; C2-N3-C4-O5 13°; N3-C4-C6-N7 44°; C4-C6-N7-H13 65°", "delta_e_kcal_per_mol": 1.56}
{"conformer": "4", "shape": "H8-N1-C2-N3 176°; C2-N3-C4-O5 -20°; N3-C4-C6-N7 -42°; C4-C6-N7-H13 172°", "delta_e_kcal_per_mol": 2.31}

N/C=N/C(=O)Cc1ccc(C(F)(F)F)cc1

{"conformer": "1", "shape": "H17-N1-C2-N3 0°; C2-N3-C4-O5 15°; N3-C4-C6-C7 73°; C4-C6-C7-C8 84°; C9-C10-C11-F12 -147°", "delta_e_kcal_per_mol": 0.00}
{"conformer": "2", "shape": "H17-N1-C2-N3 176°; C2-N3-C4-O5 -18°; N3-C4-C6-C7 -72°; C4-C6-C7-C8 97°; C9-C10-C11-F12 -148°", "delta_e_kcal_per_mol": 0.01}
{"conformer": "3", "shape": "H17-N1-C2-N3 1°; C2-N3-C4-O5 -13°; N3-C4-C6-C7 -69°; C4-C6-C7-C8 98°; C9-C10-C11-F12 41°", "delta_e_kcal_per_mol": 0.04}
{"conformer": "4", "shape": "H17-N1-C2-N3 2°; C2-N3-C4-O5 -16°; N3-C4-C6-C7 -68°; C4-C6-C7-C8 -80°; C9-C10-C11-F12 106°", "delta_e_kcal_per_mol": 0.05}